# Computed isomers (isolated molecules, 298.15 K, ±0.02 eV)

## C5H5NO4

isomer,ΔH relative to the lowest isomer listed (eV)
NC(=O)C(=O)CC(=O)C=O,1.738
N#CCOC(=O)CC(=O)O,1.328
O=C[C@H]1C(=O)NC(=O)[C@@H]1O,1.136
O=C1C[C@H](C(=O)O)C(=O)N1,0.000

## C6H8N2O2S

isomer,ΔH relative to the lowest isomer listed (eV)
C[S@](=O)c1cc([C@H]2CO2)n[nH]1,2.276
CC(=O)c1cc([S@](C)=O)n[nH]1,0.905
COc1ccnc([S@](C)=O)n1,0.827
CSc1cc(OC(C)=O)n[nH]1,0.087
COC(=O)c1cc(SC)n[nH]1,0.000

## C4H8N2O2

isomer,ΔH relative to the lowest isomer listed (eV)
C[C@H]1CN[C@H]1[N+](=O)[O-],2.866
C1N[C@H]2OCO[C@H]2N1,0.327
CC(=O)N[C@H]1N[C@H]1O,0.116
NC(=O)N1C[C@H]1CO,0.000